## Vibrations of CC(=O)c1cc(C(=O)O)nc(C(C)=O)n1, C9H8N2O4 (calculated, gas phase, harmonic)

Harmonic vibrations (cm^-1): 30, 38, 69, 98, 122, 130, 139, 148, 169, 190, 259, 308, 333, 372, 428, 450, 470, 520, 565, 576, 613, 634, 678, 691, 731, 782, 818, 861, 883, 957, 979, 992, 1014, 1045, 1048, 1106, 1155, 1205, 1217, 1272, 1356, 1385, 1400, 1408, 1440, 1450, 1463, 1471, 1474, 1476, 1591, 1632, 1769, 1780, 1842, 3056, 3057, 3127, 3128, 3174, 3176, 3239, 3625
Zero-point energy: 434.3 kJ/mol
Entropy at 298.15 K (vibrations below 60 cm^-1 counted as 60): 501.8 J/(mol K)
Rotational constants (GHz): 0.632, 0.548, 0.295